Heats of reaction (computed, isolated molecules, 298.15 K, machine-learned potential, ±0.7 kcal/mol)

| reaction | type | reaction enthalpy (kcal/mol) |
| --- | --- | --- |
| CON1CCOC(C(C)C)C1 + ClCl ⇌ CON1CCOC(C(C)C)C1Cl + Cl | chlorination of a saturated carbon | -30.4 |
| CON1CCOC(C(C)C)C1 + ClCl ⇌ CON1CC(Cl)OC(C(C)C)C1 + Cl | chlorination of a saturated carbon | -31.9 |
| CON1CCOC(C(C)C)C1 + C ⇌ CCC + CON1CCOC(C)C1 | exchange of groups with methane | 3.6 |